Electron affinities of radicals, calculated (isolated molecules, 298.15 K, ±0.02 eV)

radical                         anion                            electron affinity (eV)
[CH2]C(=O)NCC(=O)N=[N+]=[N-]    [CH2-]C(=O)NCC(=O)N=[N+]=[N-]    1.831
CC(F)c1ccc([NH])cc1             CC(F)c1ccc([NH-])cc1             1.854
CC(=O)N[CH]C(=O)N=[N+]=[N-]     CC(=O)N[CH-]C(=O)N=[N+]=[N-]     2.188
CC(C)(C)CC(=O)O[CH]S(C)(=O)=O   CC(C)(C)CC(=O)O[CH-]S(C)(=O)=O   2.191
[CH2]C(=O)OC1CC(S(C)(=O)=O)CO1  [CH2-]C(=O)OC1CC(S(C)(=O)=O)CO1  2.305
CC(=O)OC1C[C](S(C)(=O)=O)CO1    CC(=O)OC1C[C-](S(C)(=O)=O)CO1    2.346
CC(C)(C)[CH]C(=O)OCS(C)(=O)=O   CC(C)(C)[CH-]C(=O)OCS(C)(=O)=O   2.532
[CH2]S(=O)(=O)COC(=O)CC(C)(C)C  [CH2-]S(=O)(=O)COC(=O)CC(C)(C)C  2.573
[O]Cc1cc(Br)ccc1Br              [O-]Cc1cc(Br)ccc1Br              2.573
[CH2]S(=O)(=O)C1COC(OC(C)=O)C1  [CH2-]S(=O)(=O)C1COC(OC(C)=O)C1  2.575
CCC([N]C(=O)c1ccccc1)C(C)C      CCC([N-]C(=O)c1ccccc1)C(C)C      2.956
CC(=O)[N]CC(=O)N=[N+]=[N-]      CC(=O)[N-]CC(=O)N=[N+]=[N-]      3.151